# Computed electron affinities of radicals (gas phase, 298.15 K, ±0.03 eV)

radical: anion, electron affinity (eV)
CCc1nc(C[O])cc(C(F)(F)F)n1: CCc1nc(C[O-])cc(C(F)(F)F)n1, 2.704
CCc1nc([NH])cc(Cl)n1: CCc1nc([NH-])cc(Cl)n1, 2.951
CCc1nc(C([O])=O)cc(C(F)(F)F)n1: CCc1nc(C(=O)[O-])cc(C(F)(F)F)n1, 4.156